Computed enthalpies of isomers of C9H15BrN2O3 (gas phase, 298.15 K, ±0.2 kcal/mol):

isomer: relative enthalpy (kcal/mol)
NC[C@@H]1CC[C@@H](C(=O)C[N+](=O)[O-])C[C@H]1Br: 0.4
NC[C@@H]1CC[C@@H](C(=O)C[N+](=O)[O-])C[C@@H]1Br: 0.0
NC[C@@H]1CC[C@H](C(=O)C[N+](=O)[O-])C[C@@H]1Br: 3.1
NC[C@@H]1CC[C@H](C(=O)C[N+](=O)[O-])C[C@H]1Br: 1.6